Acidities, calculated (gas phase, 298.15 K, from a machine-learned potential, ±0.4 kcal/mol)

NCC=CCCO

| ion formed | atom | deprotonation enthalpy (kcal/mol) |
| --- | --- | --- |
| NCC=CCC[O-] | O | 368.0 |

NCC=CCN

| ion formed | atom | deprotonation enthalpy (kcal/mol) |
| --- | --- | --- |
| [NH-]CC=CCN | N | 391.9 |

NCC=CCO

| ion formed | atom | deprotonation enthalpy (kcal/mol) |
| --- | --- | --- |
| NCC=CC[O-] | O | 372.5 |

NCC=CCS

| ion formed | atom | deprotonation enthalpy (kcal/mol) |
| --- | --- | --- |
| NCC=CC[S-] | S | 349.1 |
| [NH-]CC=CCS | N | 389.3 |

NCC=CP(=O)(O)O

| ion formed | atom | deprotonation enthalpy (kcal/mol) |
| --- | --- | --- |
| NCC=CP(=O)([O-])O | O | 332.6 |

NCCC=CBr

| ion formed | atom | deprotonation enthalpy (kcal/mol) |
| --- | --- | --- |
| [NH-]CCC=CBr | N | 388.7 |

NCCC=CC(=O)O

| ion formed | atom | deprotonation enthalpy (kcal/mol) |
| --- | --- | --- |
| NCCC=CC(=O)[O-] | O | 340.4 |

NCCC=CC(F)(F)F

| ion formed | atom | deprotonation enthalpy (kcal/mol) |
| --- | --- | --- |
| [NH-]CCC=CC(F)(F)F | N | 387.0 |

NCCC=CC(F)F

| ion formed | atom | deprotonation enthalpy (kcal/mol) |
| --- | --- | --- |
| [NH-]CCC=CC(F)F | N | 387.0 |

NCCC=CF

| ion formed | atom | deprotonation enthalpy (kcal/mol) |
| --- | --- | --- |
| [NH-]CCC=CF | N | 391.8 |

NCCC=CON=O

| ion formed | atom | deprotonation enthalpy (kcal/mol) |
| --- | --- | --- |
| [NH-]CCC=CON=O | N | 390.2 |

O=C(O)C=CCBr

| ion formed | atom | deprotonation enthalpy (kcal/mol) |
| --- | --- | --- |
| O=C([O-])C=CCBr | O | 337.5 |